**Computed enthalpies of isomers of C13H17NO3 (isolated molecules, 298.15 K, ±1.1 kJ/mol)**

isomer: relative enthalpy (kJ/mol)
- CO/C(C[C@H]1CO1)=N/Cc1ccc(OC)cc1: 0.0
- CO/C(C[C@H]1CO1)=N\Cc1ccc(OC)cc1: 21.0